Computed bond strengths of C#Cc1cnn[nH]1 (gas phase, 298.15 K, from a machine-learned potential, ±1.8 kJ/mol)

| bond | radicals formed | bond dissociation enthalpy (kJ/mol) |
| --- | --- | --- |
| C-C | [C]#C + [c]1cnn[nH]1 | 616.2 |
| C-H | [C]#Cc1cnn[nH]1 + [H] | 546.0 |
| C-H | C#Cc1[c]nn[nH]1 + [H] | 504.1 |
| N-H | C#CC1=CN=N[N]1 + [H] | 434.1 |